## Computed reaction energies (isolated molecules, 298.15 K, ±0.7 kcal/mol)

reaction	reaction enthalpy (kcal/mol)
CN(CC1CC1)C(=O)CC#N + [H][H] -> CCCCN(C)C(=O)CC#N	-36.0
CN(CC1CC1)C(=O)CC(=O)O -> CC(=O)N(C)CC1CC1 + O=C=O	-6.4
CN(CC1CC1)C(=O)CC=O + NO -> CN(CC1CC1)C(=O)CC=NO + O	-13.3
CN(CC1CC1)C(=O)CCO + ClCl -> CN(C(=O)CCO)C(Cl)C1CC1 + Cl	-28.8
CN(CC1CC1)C(=O)CCc1ccccc1 + ClCl -> CN(C(=O)CCc1ccccc1)C(Cl)C1CC1 + Cl	-30.7
CN(CC1CC1)C(=O)CCl + [H][H] -> CC(C)CN(C)C(=O)CCl	-38.2
CN(CC1CC1)C(=O)CO + ClCl -> CN(CC1CC1Cl)C(=O)CO + Cl	-27.8
CN(CC1CC1)C(=O)CS(C)(=O)=O + ClCl -> CS(=O)(=O)CC(=O)N(CCl)CC1CC1 + Cl	-30.6
CN(CC1CC1)C(=O)Cc1ccccc1 + ClCl -> CN(CC1CC1)C(=O)Cc1cccc(Cl)c1 + Cl	-29.5
CN(CC1CCC1)C(=O)CCCl + C -> CCC(=O)N(C)CC1CCC1 + CCl	4.7
CN(CC1CCC1)C(=O)C[N+](=O)[O-] + [H][H] -> CCCCCN(C)C(=O)C[N+](=O)[O-]	-33.1
CN(CC1CCC1)C(=O)Cc1cccs1 + ClCl -> CN(CC1CCC1)C(=O)Cc1cc(Cl)cs1 + Cl	-27.7